## Reaction enthalpies from bond strengths (computed, gas phase, 298.15 K, bond dissociation enthalpies in kcal/mol, from a machine-learned potential, ±0.4 kcal/mol)

C=CC(O)SC + hydrogen chloride, Cl -> C=CC(O)Cl + methanethiol, CS: ΔH 5.3 kcal/mol
  broken: C-S in C=CC(O)SC 56.0, Cl-H in hydrogen chloride, Cl 103.0
  formed: C-Cl in C=CC(O)Cl 67.6, S-H in methanethiol, CS 86.1

C=CC(O)[SiH3] + chloromethane, CCl -> CC(O)[SiH3] + vinyl chloride, C=CCl: ΔH 0.8 kcal/mol
  broken: C-C in C=CC(O)[SiH3] 92.1, C-Cl in chloromethane, CCl 83.6
  formed: C-C in CC(O)[SiH3] 80.3, C-Cl in vinyl chloride, C=CCl 94.6